## Computed geometry (isolated molecules, Å, at the energy minimum)

32
C11H13BN2O4S
H 2.6544 -0.8671 -3.1759
C -1.1948 0.6460 1.1182
C -3.1025 -0.2419 2.9571
H -1.6445 0.0692 -2.1843
C 0.2271 -0.0557 -1.1629
H -3.5755 -0.0039 3.9076
C 2.9501 -0.5064 -1.0537
H 6.0009 -1.5185 -1.9540
H -2.5367 -1.1661 3.0298
H 2.8253 -0.0884 1.0486
H 4.9130 -0.7503 -3.0975
B -3.4456 0.8178 -0.4012
O -2.7571 2.2818 2.4441
C 0.1506 0.4016 1.2200
N 0.8778 -0.3912 -2.3099
H 4.7282 -0.8780 -0.1907
C 2.1703 -0.6027 -2.2445
O -0.9950 1.0778 3.6869
O -3.9475 0.2173 -1.5208
O -4.2838 1.5802 0.3386
C -1.1654 0.1791 -1.2218
S -1.9778 1.0823 2.6457
H 4.5053 -2.3393 -2.4282
H -3.8552 2.0283 1.0843
N 4.3154 -0.6968 -1.0884
H -3.8445 -0.2852 2.1648
C 0.9040 0.0585 0.0717
C 2.2891 -0.1769 0.1112
C 4.9543 -1.3681 -2.2020
H 0.6352 0.4806 2.1833
C -1.9119 0.5464 -0.1189
H -4.8631 0.4697 -1.6573

Structure: CNc1cnc2cc(B(O)O)c(S(C)(=O)=O)cc2c1

29
C12H13N3O
H -1.2980 -2.9821 1.4529
N 1.2843 2.8664 -1.3684
C -1.2389 -2.3593 0.5702
C 1.0429 1.1247 0.9490
C -0.4771 -1.1726 0.6715
C 0.8249 0.1723 1.9908
H -2.3139 -4.5932 -1.5219
C -1.0119 -0.6804 -1.6334
N 0.1125 -0.9154 1.8751
C -2.6877 -3.9622 -0.7151
C -1.8740 -2.7071 -0.5943
N 1.8135 2.2157 1.1921
O 1.2342 3.5220 -2.6060
H -3.7297 -3.7311 -0.9385
H -2.6578 -4.5367 0.2083
C 0.5894 1.7855 -1.4172
H 1.6672 2.6231 3.2569
H 1.7694 4.3040 -2.4558
H 0.0942 1.5532 -2.3531
H 1.2748 0.3456 2.9599
C -1.7455 -1.8367 -1.7020
H -2.2386 -2.0926 -2.6315
H 3.1180 1.7296 2.7760
C 2.4148 2.5061 2.4700
C -0.3448 -0.3038 -0.4378
H -0.9525 -0.0614 -2.5154
H 1.9260 2.8636 0.4289
C 0.4427 0.8830 -0.2922
H 2.9619 3.4400 2.3811

Structure: CNc1cnc2cc(C)ccc2c1/C=N/O

29
C12H13N3O
C -2.0578 -0.0213 -2.2550
H -3.8292 -2.1247 -3.0592
H -2.5043 0.3634 -3.1634
C -0.2813 0.0449 -0.6075
H -4.4145 -2.3679 -1.4131
O 1.9232 3.0265 0.7378
H 1.8342 1.2905 -1.9484
C -3.9930 -1.6358 -2.0983
N -0.4340 -1.5079 1.2527
C -2.1435 -1.5340 -0.4006
C 0.6774 -0.9991 1.7204
H -2.6051 -2.3259 0.1743
C 3.0399 -0.0042 2.9562
N 2.6273 0.4558 1.6460
C -0.8872 0.5250 -1.7973
H 3.2289 -1.0764 2.9449
H -4.7314 -0.8492 -2.2544
N 2.1705 2.6806 -0.6039
C 1.6744 1.5404 -0.9057
H 2.3084 0.2106 3.7413
C -2.7114 -1.0691 -1.5599
H 2.2864 3.9143 0.7852
H 2.8185 1.4310 1.4779
C 1.4252 0.0496 1.1061
C 0.9317 0.5717 -0.0836
H -0.4340 1.3444 -2.3381
H 1.0414 -1.4310 2.6433
H 3.9727 0.4925 3.2084
C -0.9332 -0.9950 0.0938

Structure: CNc1cnc2cc(C)ccc2c1/C=N\O

32
C13H15N2OP
C -2.6500 -2.9953 2.5029
O 0.1533 1.4744 -4.3165
H -3.3291 -0.8004 0.2876
H -3.1170 -3.5408 3.3227
H -0.7585 -0.4277 4.5301
H 4.4124 1.4223 -2.5233
H 0.3710 -0.2571 2.4074
N 1.6708 0.6852 0.4622
C -2.2855 -0.5097 0.3083
H -1.4067 0.7142 -3.3269
H 3.8655 3.0499 -2.0882
H -1.6885 -3.4506 2.2645
C 2.2711 1.1588 -0.5909
C -1.1079 -1.4071 4.2071
C -0.2482 -0.2127 1.5224
H 1.8731 1.8852 -3.7818
C 0.3181 0.9123 -2.0117
H 4.0555 2.6030 -3.7834
H -2.3161 0.0227 -1.7329
C 3.7476 2.2388 -2.8084
H 3.3037 1.4571 -0.4624
H -1.5096 -1.9223 5.0791
C -0.3559 0.3913 -0.8593
C 1.6590 1.3051 -1.8801
N 2.3742 1.8043 -2.9079
C -0.3594 1.0376 -3.2906
C 0.3622 0.2959 0.3545
P -2.4632 -1.2286 2.9871
H -3.3036 -3.0691 1.6350
C -1.7097 -0.0329 -0.8420
C -1.5613 -0.6233 1.5213
H -0.2672 -1.9803 3.8142

Structure: CNc1cnc2cc(P(C)C)ccc2c1C=O

35
C14H12ClN5O2S
S 1.5856 -2.6199 1.0551
H 2.0471 -2.6772 -1.3044
C 5.0157 -1.0701 1.6479
O 3.8644 -0.2954 1.2862
N 0.1840 2.0631 -0.8953
N 1.4235 2.3706 -1.1765
H 4.7579 -2.1268 1.6381
H -5.0862 -0.1724 0.7749
Cl 0.2734 -4.2136 -1.1203
C -4.0455 0.0362 0.5499
C -0.1065 0.8838 -0.3038
C 0.4524 -1.3267 0.6498
C -1.5087 0.6347 -0.0275
C -0.8701 -1.5394 0.9055
H 2.5296 -4.1559 -0.4465
N -4.6407 2.1767 -0.3843
C 0.8704 -0.0822 0.0505
C 1.7554 -3.4021 -0.5524
H -3.9389 3.1413 -2.1228
C -1.8599 -0.5712 0.5855
H -1.1981 -2.4687 1.3492
C 2.1939 0.2912 -0.2368
H 5.8288 -0.8875 0.9513
O 3.9705 -1.2152 -0.7655
C -3.6819 1.2702 -0.0833
C -4.3263 3.3775 -1.1318
H -3.5679 3.9525 -0.6071
C 2.4026 1.5087 -0.8501
N -3.1637 -0.8628 0.8749
C 3.4156 -0.5248 0.0524
N -2.4288 1.5611 -0.3693
H 5.2793 -0.7476 2.6477
H -5.2313 3.9701 -1.2240
H -5.5968 1.8850 -0.3138
H 3.4013 1.8369 -1.1033

Structure: CNc1cnc2cc(SCCl)c3c(C(=O)OC)cnnc3c2n1

26
C10H11BN2O2
C -1.2361 1.1949 -1.6924
C 0.1227 1.3749 0.7675
N 0.7662 1.5039 1.9682
H 1.8586 0.5684 3.4127
N 2.0598 -1.8596 2.4813
C -0.5092 2.5113 0.2170
C 1.3472 0.4451 2.4616
C 0.0721 0.1427 0.0756
H 2.1247 -1.7450 3.4783
H 0.8105 -3.5180 2.0282
C 0.7068 -0.9861 0.6498
O -2.5797 2.2343 -3.5400
H 2.2702 -3.3542 1.0411
H -0.6578 -0.8613 -1.6868
C 1.8653 -3.2236 2.0441
H 0.6676 -1.9341 0.1315
H -3.0337 2.1330 -4.3766
B -1.9911 1.1003 -3.0518
C -0.6177 0.0828 -1.1569
H -1.6552 3.2939 -1.3984
C 1.3590 -0.8447 1.8504
O -2.0281 -0.1107 -3.6888
H 2.4072 -3.8872 2.7117
H -2.5067 -0.1211 -4.5175
C -1.1712 2.4221 -0.9806
H -0.4513 3.4379 0.7705

Structure: CNc1cnc2ccc(B(O)O)cc2c1